Bonds broken and formed, computed (gas phase, 298.15 K, bond dissociation enthalpies in kcal/mol, from a machine-learned potential, ±0.5 kcal/mol)

O=C(O)c1ccc([N+](=O)[O-])cn1 + O -> O=C(O)O + O=[N+]([O-])c1cccnc1; broken C-C in O=C(O)c1ccc([N+](=O)[O-])cn1 101.4, O-H in O 118.6; formed C-O in O=C(O)O 111.2, C-H in O=[N+]([O-])c1cccnc1 108.4; ΔH 220.0 - 219.6 = 0.4 kcal/mol

O=Cc1ccc(C(=O)O)cn1 + [H][H] -> O=Cc1ccc(C=O)nc1 + O; broken C-O in O=Cc1ccc(C(=O)O)cn1 110.3, H-H in [H][H] 104.1; formed C-H in O=Cc1ccc(C=O)nc1 91.4, O-H in O 118.6; ΔH 214.4 - 210.0 = 4.4 kcal/mol

O=Cc1ccc(CO)cn1 + OO -> O=Cc1ccc(C(O)O)cn1 + O; broken C-H in O=Cc1ccc(CO)cn1 80.8, O-O in OO 50.1; formed C-O in O=Cc1ccc(C(O)O)cn1 84.7, H-O in O 118.6; ΔH 130.9 - 203.3 = -72.4 kcal/mol

O=Cc1ccc(Cl)cn1 + CCl -> Cc1cc(Cl)cnc1C=O + Cl; broken C-H in O=Cc1ccc(Cl)cn1 115.2, C-Cl in CCl 83.6; formed C-C in Cc1cc(Cl)cnc1C=O 105.6, H-Cl in Cl 103.0; ΔH 198.8 - 208.6 = -9.8 kcal/mol

O=Cc1ccc(Cl)nc1 + Cl -> O=Cc1cnc(Cl)c(Cl)c1 + [H][H]; broken C-H in O=Cc1ccc(Cl)nc1 114.8, Cl-H in Cl 103.0; formed C-Cl in O=Cc1cnc(Cl)c(Cl)c1 95.4, H-H in [H][H] 104.1; ΔH 217.8 - 199.5 = 18.3 kcal/mol